# Conformers (calculated, gas phase, atoms numbered as in the SMILES, hydrogens last, ±0.004 eV)

## C=C/C(=C(/Cl)O[C@@](N)(SC(N)=O)[C@@]1(Cl)CC[C@@H]1F)n1cnnn1

conformer	shape	energy above the lowest (eV)
1	C1-C2-C3-C4 177°; C3-C4-O6-C7 -115°; C4-O6-C7-N8 164°; O6-C7-N8-H27 40°; O6-C7-S9-C10 -162°; hydrogen bond N8-H···O12 1.91 Å	0.000
2	C1-C2-C3-C4 176°; C3-C4-O6-C7 -105°; C4-O6-C7-N8 -56°; O6-C7-N8-H27 166°; O6-C7-S9-C10 -173°; hydrogen bond N8-H···O12 1.92 Å	0.003
3	C1-C2-C3-C4 172°; C3-C4-O6-C7 -106°; C4-O6-C7-N8 -57°; O6-C7-N8-H27 89°; O6-C7-S9-C10 -78°; hydrogen bond N8-H···O12 1.96 Å	0.015
4	C1-C2-C3-C4 177°; C3-C4-O6-C7 133°; C4-O6-C7-N8 58°; O6-C7-N8-H27 -71°; O6-C7-S9-C10 -61°; hydrogen bond N8-H···O12 2.03 Å	0.028
5	C1-C2-C3-C4 -48°; C3-C4-O6-C7 -102°; C4-O6-C7-N8 -63°; O6-C7-N8-H27 -169°; O6-C7-S9-C10 -89°	0.188

## C=C/C(=C(/Cl)O[C@@](N)(SC(N)=O)[C@]1(Cl)CC[C@H]1F)n1cnnn1

conformer	shape	energy above the lowest (eV)
1	C1-C2-C3-C4 -177°; C3-C4-O6-C7 94°; C4-O6-C7-N8 -103°; O6-C7-N8-H27 87°; O6-C7-S9-C10 -77°; hydrogen bond N8-H···O12 1.93 Å	0.000
2	C1-C2-C3-C4 27°; C3-C4-O6-C7 92°; C4-O6-C7-N8 -55°; O6-C7-N8-H27 82°; O6-C7-S9-C10 -84°; hydrogen bond N8-H···O12 1.90 Å	0.089
3	C1-C2-C3-C4 -48°; C3-C4-O6-C7 -104°; C4-O6-C7-N8 -65°; O6-C7-N8-H27 -53°; O6-C7-S9-C10 -78°; hydrogen bond N8-H···O12 1.96 Å	0.227
4	C1-C2-C3-C4 60°; C3-C4-O6-C7 90°; C4-O6-C7-N8 -45°; O6-C7-N8-H27 -164°; O6-C7-S9-C10 -163°	0.352
5	C1-C2-C3-C4 42°; C3-C4-O6-C7 96°; C4-O6-C7-N8 170°; O6-C7-N8-H27 55°; O6-C7-S9-C10 -72°; hydrogen bond N8-H···O12 2.03 Å	0.425

## C=C/C(=C(\Cl)O[C@@](N)(SC(N)=O)[C@@]1(Cl)CC[C@@H]1F)n1cnnn1

conformer	shape	energy above the lowest (eV)
1	C1-C2-C3-C4 -173°; C3-C4-O6-C7 123°; C4-O6-C7-N8 -152°; O6-C7-N8-H27 -61°; O6-C7-S9-C10 -62°; hydrogen bond N8-H···O12 1.96 Å	0.000
2	C1-C2-C3-C4 -44°; C3-C4-O6-C7 -118°; C4-O6-C7-N8 2°; O6-C7-N8-H27 -156°; O6-C7-S9-C10 -71°; hydrogen bond N8-H···O12 1.98 Å	0.009
3	C1-C2-C3-C4 171°; C3-C4-O6-C7 -123°; C4-O6-C7-N8 159°; O6-C7-N8-H27 61°; O6-C7-S9-C10 -52°; hydrogen bond N8-H···O12 2.06 Å	0.045
4	C1-C2-C3-C4 42°; C3-C4-O6-C7 130°; C4-O6-C7-N8 -28°; O6-C7-N8-H27 -136°; O6-C7-S9-C10 -131°; hydrogen bond N8-H···O12 1.90 Å	0.083
5	C1-C2-C3-C4 50°; C3-C4-O6-C7 92°; C4-O6-C7-N8 -59°; O6-C7-N8-H27 75°; O6-C7-S9-C10 -83°; hydrogen bond N8-H···O12 1.93 Å	0.095

## C=C/C(=C(\Cl)O[C@@](N)(SC(N)=O)[C@@]1(Cl)CC[C@H]1F)n1cnnn1

conformer	shape	energy above the lowest (eV)
1	C1-C2-C3-C4 -174°; C3-C4-O6-C7 98°; C4-O6-C7-N8 -42°; O6-C7-N8-H27 -158°; O6-C7-S9-C10 -93°; hydrogen bond N8-H···O12 1.87 Å	0.000
2	C1-C2-C3-C4 178°; C3-C4-O6-C7 -101°; C4-O6-C7-N8 -18°; O6-C7-N8-H27 -90°; O6-C7-S9-C10 -123°; hydrogen bond N8-H···O12 1.82 Å; hydrogen bond N11-H···N22 2.26 Å	0.029
3	C1-C2-C3-C4 -176°; C3-C4-O6-C7 119°; C4-O6-C7-N8 -22°; O6-C7-N8-H27 -81°; O6-C7-S9-C10 -166°; hydrogen bond N8-H···O12 1.92 Å	0.080
4	C1-C2-C3-C4 34°; C3-C4-O6-C7 124°; C4-O6-C7-N8 76°; O6-C7-N8-H27 59°; O6-C7-S9-C10 -71°; hydrogen bond N8-H···O12 2.00 Å	0.214
5	C1-C2-C3-C4 42°; C3-C4-O6-C7 -113°; C4-O6-C7-N8 -11°; O6-C7-N8-H27 73°; O6-C7-S9-C10 -76°; hydrogen bond N8-H···O12 1.90 Å	0.215